**Geometry and vibrations (computed, isolated molecules, Å, at the energy minimum)**

**CC(=O)NC=C=CN(C)C, C7H12N2O**

22
CC(=O)NC=C=CN(C)C C7H12N2O
H 1.2197 0.0408 -1.6189
H -2.7613 0.3418 -0.2806
H 4.3385 0.6187 -1.7499
C -0.9576 -1.1505 2.1237
H -3.4031 -2.2110 2.0831
C 3.4850 0.9853 -2.3175
N 1.3637 0.9095 -1.1362
C -3.0857 -1.7679 1.1413
H -2.6629 -2.5589 0.5085
O 2.7392 2.6795 -0.8041
H -3.9602 -1.3554 0.6424
H -0.3253 -1.8044 1.5076
C -1.8848 0.1299 0.3222
N -2.1325 -0.7073 1.4067
H 3.0530 0.1602 -2.8795
C -0.7245 0.6683 0.0041
H -1.2681 -1.6949 3.0127
C 2.5116 1.6210 -1.3567
H -0.3657 -0.2889 2.4224
H 0.6083 2.2928 0.2171
H 3.8419 1.7478 -3.0037
C 0.3710 1.3436 -0.2445

Frequencies (harmonic, cm-1): 31, 46, 54, 67, 122, 149, 221, 237, 246, 279, 326, 340, 411, 459, 503, 522, 594, 630, 663, 832, 865, 925, 973, 997, 1056, 1058, 1081, 1119, 1128, 1178, 1203, 1246, 1261, 1336, 1365, 1405, 1442, 1446, 1477, 1481, 1489, 1496, 1500, 1509, 1525, 1575, 1756, 2009, 2969, 2975, 3057, 3086, 3093, 3132, 3137, 3142, 3146, 3156, 3188, 3648
Zero-point energy: 486.6 kJ/mol
Entropy at 298.15 K (vibrations below 60 cm^-1 counted as 60): 458.6 J/(mol K)
Rotational constants (GHz): 3.892, 0.445, 0.440

**CC(=O)NC=C=Cc1ccc(C#N)cc1, C12H10N2O**

25
CC(=O)NC=C=Cc1ccc(C#N)cc1 C12H10N2O
H 2.6414 -4.0374 1.5448
C -0.1183 -2.1640 2.1860
C -1.6865 3.3491 -1.7776
C 1.6586 0.1087 -0.2455
H -2.5255 2.4217 -3.5600
H -0.5249 -0.2417 1.3377
N 0.2516 -5.2803 3.7491
H -3.6822 3.2121 -2.4740
C 1.3372 -1.0345 0.6222
C 0.7776 -3.2368 2.2439
H 3.1369 -2.0845 0.1100
O -1.6058 4.3052 -1.0342
H -2.6247 4.1936 -3.4786
C 0.1627 -1.0752 1.3814
N -0.8783 2.2483 -1.6390
H -1.0241 -2.1947 2.7735
C 2.2253 -2.1093 0.6917
C -2.6843 3.2739 -2.9033
C 0.4871 -4.3668 3.0769
H 0.1221 3.0537 -0.0015
C 0.8713 1.1416 -0.4441
H -0.9728 1.4797 -2.2774
C 0.0836 2.1717 -0.6264
H 2.6194 0.0730 -0.7498
C 1.9525 -3.2072 1.4941

Frequencies (harmonic, cm-1): 24, 30, 32, 47, 84, 100, 144, 146, 230, 234, 292, 311, 375, 407, 413, 473, 490, 527, 549, 559, 583, 623, 632, 656, 728, 733, 805, 842, 855, 867, 925, 974, 978, 994, 1000, 1038, 1058, 1076, 1129, 1193, 1200, 1222, 1228, 1253, 1295, 1321, 1340, 1404, 1416, 1455, 1480, 1498, 1545, 1559, 1611, 1657, 1763, 2017, 2279, 3060, 3132, 3142, 3155, 3186, 3189, 3195, 3211, 3212, 3656
Zero-point energy: 501.5 kJ/mol
Entropy at 298.15 K (vibrations below 60 cm^-1 counted as 60): 510.0 J/(mol K)
Rotational constants (GHz): 1.734, 0.191, 0.180

**CC(=O)NC=C=Cc1cccs1, C9H9NOS**

21
CC(=O)NC=C=Cc1cccs1 C9H9NOS
H 4.2084 0.1062 3.1919
H -1.7890 -0.4220 -4.2804
H -2.6360 0.8371 1.0284
C 0.2493 -0.7138 1.3882
C -0.8294 -0.1670 0.8874
H 0.2861 -1.7437 1.7159
C -2.1760 -0.0470 -3.3459
C -1.9193 0.3553 0.3707
H 4.5358 -0.1624 1.4854
O 2.5473 -1.8120 2.4452
C -3.3364 0.6706 -3.2467
C 2.5638 -0.6500 2.0921
H 3.6044 1.2612 1.9846
C -1.5470 -0.2412 -2.0908
H -4.0097 0.9614 -4.0345
N 1.4612 -0.0324 1.5618
S -3.6645 1.1096 -1.6280
H -0.6249 -0.7834 -1.9443
C 3.7969 0.2109 2.1918
C -2.2396 0.3331 -1.0541
H 1.5186 0.9295 1.2812

Frequencies (harmonic, cm-1): 28, 30, 38, 51, 107, 122, 208, 215, 279, 317, 399, 446, 486, 511, 560, 582, 591, 619, 631, 706, 759, 794, 802, 848, 872, 918, 920, 970, 997, 1047, 1058, 1073, 1098, 1159, 1197, 1254, 1269, 1321, 1390, 1405, 1428, 1469, 1480, 1498, 1558, 1568, 1760, 2016, 3058, 3134, 3140, 3154, 3195, 3211, 3226, 3257, 3654
Zero-point energy: 418.0 kJ/mol
Entropy at 298.15 K (vibrations below 60 cm^-1 counted as 60): 469.4 J/(mol K)
Rotational constants (GHz): 2.605, 0.268, 0.259

**CC(=O)OC=C=CCC(=O)O, C7H8O4**

19
CC(=O)OC=C=CCC(=O)O C7H8O4
C 1.0187 -3.0189 -0.2536
C -1.5170 2.1414 -0.1297
H -1.9335 1.4469 0.5964
C -0.0442 -1.0863 -1.0177
H -2.3492 2.4840 -0.7511
H -1.4731 4.5660 1.9270
O 0.3847 -3.7036 -1.0079
C 2.0561 -3.4954 0.7142
C -0.4647 1.4917 -0.9783
O 0.0338 3.9309 0.3480
C -0.9958 3.3596 0.5866
O 0.8830 -1.6677 -0.1628
H 1.7520 -3.2404 1.7274
O -1.8575 3.7697 1.5387
H 0.1292 2.1444 -1.6072
C -0.2410 0.2041 -0.9815
H 2.9995 -2.9915 0.5163
H 2.1730 -4.5682 0.6169
H -0.5540 -1.7667 -1.6817

Frequencies (harmonic, cm-1): 26, 30, 34, 67, 92, 126, 148, 201, 279, 318, 384, 437, 516, 540, 565, 598, 630, 646, 666, 771, 884, 901, 936, 959, 994, 1049, 1072, 1102, 1159, 1182, 1220, 1262, 1291, 1327, 1401, 1413, 1458, 1476, 1480, 1487, 1815, 1822, 2047, 3042, 3068, 3121, 3143, 3162, 3185, 3224, 3768
Zero-point energy: 374.0 kJ/mol
Entropy at 298.15 K (vibrations below 60 cm^-1 counted as 60): 463.3 J/(mol K)
Rotational constants (GHz): 3.063, 0.335, 0.324

**CC(=O)OC=C=CN(C)C, C7H11NO2**

21
CC(=O)OC=C=CN(C)C C7H11NO2
H 2.8913 -4.3312 -0.7533
H -0.3431 3.3416 1.5192
C -0.6355 1.5508 -0.6507
C -1.7879 1.0151 1.3809
C -1.2166 3.3183 0.8563
H -2.5620 1.4137 2.0327
H -1.0373 3.9932 0.0221
C 1.4311 -2.8161 -1.0098
O 0.6511 -3.4722 -1.6455
H -0.9024 0.7712 1.9817
H 3.5464 -2.6761 -0.8567
H -2.0817 3.6771 1.4105
C 2.7421 -3.2966 -0.4677
O 1.2381 -1.5137 -0.6792
N -1.4889 1.9865 0.3521
H 2.7454 -3.1996 0.6158
C 0.0566 -0.9246 -1.1335
H -0.5632 -1.5785 -1.7286
C -0.2159 0.3136 -0.8299
H -2.1493 0.0991 0.9199
H -0.3182 2.3283 -1.3363

Frequencies (harmonic, cm-1): 25, 50, 56, 73, 118, 150, 213, 231, 249, 270, 322, 344, 411, 458, 515, 600, 614, 674, 824, 867, 911, 944, 983, 1053, 1071, 1082, 1089, 1128, 1173, 1190, 1252, 1268, 1343, 1370, 1410, 1447, 1462, 1480, 1487, 1489, 1490, 1501, 1515, 1538, 1809, 2017, 2980, 2984, 3067, 3088, 3095, 3133, 3142, 3142, 3156, 3184, 3210
Zero-point energy: 453.1 kJ/mol
Entropy at 298.15 K (vibrations below 60 cm^-1 counted as 60): 455.9 J/(mol K)
Rotational constants (GHz): 3.950, 0.458, 0.454

**CC(=O)OC=C=CS(C)(=O)=O, C6H8O4S**

19
CC(=O)OC=C=CS(C)(=O)=O C6H8O4S
C -0.9334 2.4912 -2.3089
O -0.8941 0.4736 -0.9897
O 2.1717 -1.6231 0.6854
C 0.0971 -0.6294 1.9184
S 0.9856 -2.0554 1.3582
C -0.1116 -2.7272 0.1508
H -0.6320 -0.8034 2.6979
H -1.4944 3.3464 -1.9377
H 0.3922 -3.6000 -0.2587
H -1.5358 1.9256 -3.0098
C 0.3155 0.5187 1.3416
H -1.0389 -3.0162 0.6374
H -0.0370 2.8679 -2.7959
O 0.2558 2.2887 -0.3005
H -0.2828 -1.9748 -0.6143
C -0.5538 1.6100 -1.1613
H 1.5100 2.2208 1.2959
O 1.0604 -2.9622 2.4652
C 0.7255 1.6489 0.8260

Frequencies (harmonic, cm-1): 39, 46, 61, 77, 104, 139, 212, 233, 260, 286, 325, 350, 390, 437, 512, 529, 566, 599, 729, 742, 758, 811, 843, 863, 982, 983, 1024, 1043, 1072, 1163, 1192, 1237, 1300, 1353, 1384, 1409, 1419, 1459, 1467, 1480, 1487, 1817, 2023, 3059, 3069, 3144, 3166, 3177, 3186, 3191, 3225
Zero-point energy: 361.4 kJ/mol
Entropy at 298.15 K (vibrations below 60 cm^-1 counted as 60): 465.5 J/(mol K)
Rotational constants (GHz): 2.282, 0.509, 0.464